## Calculated conformers of C=C[C@H]1N[C@@H]1Cl (isolated molecules, atoms numbered as in the SMILES, hydrogens last, machine-learned potential, ±0.4 kJ/mol)

conformer,shape,relative energy (kJ/mol)
1,C1-C2-C3-N4 4°,0.00
2,C1-C2-C3-N4 150°,0.24
3,C1-C2-C3-N4 -98°,9.17